## Enthalpies of homolysis (calculated, isolated molecules, 298.15 K, some bonds left out, from a machine-learned potential, ±1.8 kJ/mol)

### C#CCC1CC1=O

bond,radicals formed,enthalpy of homolysis (kJ/mol)
C-C,[C]#C + [CH2]C1CC1=O,506.5
C-H,[C]#CCC1CC1=O + [H],558.1
C-H,C#C[CH]C1CC1=O + [H],360.5
C-H,C#CC[C]1CC1=O + [H],410.8

### C=C(C)C1CC1=O

bond,radicals formed,enthalpy of homolysis (kJ/mol)
C-C,C=[C]C1CC1=O + [CH3],409.6
C-H,[CH]=C(C)C1CC1=O + [H],469.2
C-H,[CH2]C(=C)C1CC1=O + [H],373.9
C-H,C=C(C)[C]1CC1=O + [H],371.9

### C=CCC1CC1=O

bond,radicals formed,enthalpy of homolysis (kJ/mol)
C-C,[CH]=C + [CH2]C1CC1=O,407.0
C-H,[CH]=CCC1CC1=O + [H],465.1
C-H,C=[C]CC1CC1=O + [H],451.4
C-H,C=C[CH]C1CC1=O + [H],351.3
C-H,C=CC[C]1CC1=O + [H],404.8

### CC#CC1CC1=O

bond,radicals formed,enthalpy of homolysis (kJ/mol)
C-C,[CH3] + [C]#CC1CC1=O,517.2
C-H,[CH2]C#CC1CC1=O + [H],377.6
C-H,CC#C[C]1CC1=O + [H],378.0